# Computed heats of reaction (gas phase, 298.15 K, from a machine-learned potential, ±0.03 eV)

reaction: type; reaction enthalpy (eV)
- CN(C)c1nnc(C=O)cc1[N+](=O)[O-] + water (O) ⇌ CN(C)c1ccc(C=O)nn1 + nitric acid (O[N+](=O)[O-]): reverse of the nitration of the aromatic ring with nitric acid; 0.922
- CN(C)c1ccc(CO)nn1 ⇌ CN(C)c1ccc(C=O)nn1 + hydrogen ([H][H]): reverse of the hydrogenation of the C=O bond; 0.676
- O=C1NC(CO)C1c1cccs1 ⇌ O=CC1NC(=O)C1c1cccs1 + hydrogen ([H][H]): reverse of the hydrogenation of the C=O bond; 0.885
- O=CC1NC(=O)C1c1ccc(Cl)s1 + hydrogen chloride (Cl) ⇌ O=CC1NC(=O)C1c1cccs1 + chlorine (ClCl): reverse of the chlorination of the aromatic ring; 1.086
- ethane (CC) + methoxycyclopentane (COC1CCCC1) ⇌ CCOC1CCCC1 + methane (C): reverse of the exchange of groups with methane; -0.279
- CC(Cl)OC1CCCC1 + hydrogen chloride (Cl) ⇌ CCOC1CCCC1 + chlorine (ClCl): reverse of the chlorination of a saturated carbon; 1.533
- CC(CBr)C(=O)O + methanol (CO) ⇌ COC(=O)C(C)CBr + water (O): reverse of the hydrolysis of the C(=O)-O bond; -0.232
- CC(C)CBr + methyl formate (COC=O) ⇌ COC(=O)C(C)CBr + methane (C): reverse of the exchange of groups with methane; -0.351
- CCCN(C)C(=O)CBr ⇌ C=CCN(C)C(=O)CBr + hydrogen ([H][H]): reverse of the hydrogenation of the C=C bond; 1.310
- CC(O)CN(C)C(=O)CBr ⇌ C=CCN(C)C(=O)CBr + water (O): reverse of the addition of water to the C=C bond; 0.582
- O=C1CC(O)C(Cl)CN1Cl + hydrogen chloride (Cl) ⇌ O=C1CC(O)CCN1Cl + chlorine (ClCl): reverse of the chlorination of a saturated carbon; 1.284
- O=C1CCN(Cl)C(=O)C1 + hydrogen ([H][H]) ⇌ O=C1CC(O)CCN1Cl: reverse of the loss of hydrogen from the alcohol; -0.753
- ethane (CC) + CCN=CC1CCC1 ⇌ CCCN=CC1CCC1 + methane (C): reverse of the exchange of groups with methane; -0.129
- C=NCCC + methylcyclobutane (CC1CCC1) ⇌ CCCN=CC1CCC1 + methane (C): reverse of the exchange of groups with methane; -0.361
- BrCc1ccco1 + CCCc1ccc(OC)cc1 ⇌ COc1ccc(CCC(Br)c2ccco2)cc1 + methane (C): reverse of the exchange of groups with methane; -0.309
- COc1ccc(CC(Cl)C(Br)c2ccco2)cc1 + hydrogen chloride (Cl) ⇌ COc1ccc(CCC(Br)c2ccco2)cc1 + chlorine (ClCl): reverse of the chlorination of a saturated carbon; 1.261